Dissociation curves, computed (isolated molecules, molecules kept rigid in the shapes that they have in contact, zero with the same shapes far apart, machine-learned potential, ±0.004 eV):

F[C@@H]1C=COC1 and acetylene (C#C), C···C

distance (Å)	interaction energy (eV)
3.09	-0.046
3.29	-0.113
3.49	-0.127
3.69	-0.120
3.89	-0.105
4.19	-0.081
4.49	-0.061
4.99	-0.038
5.49	-0.024
6.49	-0.011
7.49	-0.006
9.49	-0.002

CC(=O)OC=S and dimethylamine (CNC), C···N

distance (Å)	interaction energy (eV)
2.54	-0.154
2.74	-0.241
2.94	-0.262
3.14	-0.249
3.34	-0.223
3.64	-0.177
3.94	-0.136
4.44	-0.085
4.94	-0.054
5.94	-0.023
6.94	-0.011
8.94	-0.003

hydrogen fluoride (F) and chloroform (ClC(Cl)Cl), H···Cl

distance (Å)	interaction energy (eV)
2.02	-0.020
2.22	-0.123
2.42	-0.145
2.62	-0.134
2.82	-0.111
3.12	-0.077
3.42	-0.051
3.92	-0.024
4.42	-0.011
5.42	-0.002
6.42	0.001
8.42	0.001

C/C(N)=C/Cl and ethanol (CCO), N···H

distance (Å)	interaction energy (eV)
1.64	-0.109
1.84	-0.267
2.04	-0.302
2.24	-0.283
2.44	-0.246
2.74	-0.186
3.04	-0.137
3.54	-0.082
4.04	-0.051
5.04	-0.023
6.04	-0.012
8.04	-0.004

tetrahydrofuran (C1CCOC1) and acrolein (C=CC=O), O···H

distance (Å)	interaction energy (eV)
1.85	-0.089
2.05	-0.194
2.25	-0.216
2.45	-0.204
2.65	-0.179
2.95	-0.138
3.25	-0.103
3.75	-0.063
4.25	-0.040
5.25	-0.018
6.25	-0.010
8.25	-0.004

N#CCC=O and chloromethane (CCl), C···Cl

distance (Å)	interaction energy (eV)
2.98	-0.151
3.18	-0.241
3.38	-0.261
3.58	-0.249
3.78	-0.223
4.08	-0.180
4.38	-0.141
4.88	-0.095
5.38	-0.065
6.38	-0.033
7.38	-0.020
9.38	-0.009